Electron affinities of radicals (computed, isolated molecules, 298.15 K, from a machine-learned potential, ±0.5 kcal/mol)

{"radical": "[O]C(=O)N(Cc1ccccc1)c1ccc(F)cc1", "anion": "O=C([O-])N(Cc1ccccc1)c1ccc(F)cc1", "electron_affinity_kcal_per_mol": 89.3}
{"radical": "[O]C(=O)N(Cl)Cc1ccccc1", "anion": "O=C([O-])N(Cl)Cc1ccccc1", "electron_affinity_kcal_per_mol": 91.1}
{"radical": "[O]C(=O)N(Cc1ccccc1)c1ccc(Cl)cc1", "anion": "O=C([O-])N(Cc1ccccc1)c1ccc(Cl)cc1", "electron_affinity_kcal_per_mol": 91.6}
{"radical": "[O]C(=O)N(CCO)c1ccc(F)cc1", "anion": "O=C([O-])N(CCO)c1ccc(F)cc1", "electron_affinity_kcal_per_mol": 94.8}
{"radical": "[O]B(O)N(O)C(=O)O", "anion": "O=C(O)N(O)B([O-])O", "electron_affinity_kcal_per_mol": 95.1}
{"radical": "[O]C(=O)N(Cl)c1ccc(F)cc1", "anion": "O=C([O-])N(Cl)c1ccc(F)cc1", "electron_affinity_kcal_per_mol": 95.7}
{"radical": "[O]C(=O)N(CF)c1ccncc1", "anion": "O=C([O-])N(CF)c1ccncc1", "electron_affinity_kcal_per_mol": 98.4}
{"radical": "[O]C(=O)N(CF)B(O)O", "anion": "O=C([O-])N(CF)B(O)O", "electron_affinity_kcal_per_mol": 99.9}
{"radical": "[O]C(=O)N(CO)[N+](=O)[O-]", "anion": "O=C([O-])N(CO)[N+](=O)[O-]", "electron_affinity_kcal_per_mol": 105.8}
{"radical": "[O]C(=O)N(O)B(O)O", "anion": "O=C([O-])N(O)B(O)O", "electron_affinity_kcal_per_mol": 107.1}
{"radical": "[O]C(=O)N(O)OC(F)(F)F", "anion": "O=C([O-])N(O)OC(F)(F)F", "electron_affinity_kcal_per_mol": 111.4}
{"radical": "[O]C(=O)N(C(=O)O)C(F)(F)F", "anion": "O=C([O-])N(C(=O)O)C(F)(F)F", "electron_affinity_kcal_per_mol": 121.5}